Computed reaction enthalpies from bond strengths (gas phase, 298.15 K, bond dissociation enthalpies in kJ/mol, ±1.9 kJ/mol):

NC(=O)CCCF + hydrogen chloride, Cl → FCCCCl + formamide, NC=O
Broken: C-C in NC(=O)CCCF 370.2, Cl-H in hydrogen chloride, Cl 431.1
Formed: C-Cl in FCCCCl 356.5, C-H in formamide, NC=O 392.6
ΔH = 801.3 - 749.1 = 52.2 kJ/mol